# Calculated enthalpies of isomers (isolated molecules, 298.15 K, machine-learned potential, ±0.011 eV)

## C3H6BrN

isomer: enthalpy above the lowest of these (eV)
N[C@H]1C[C@@H]1Br: 0.439
C/N=C/CBr: 0.052
C/C=N/CBr: 0.000

## C15H22N4O4

CC(=O)N[C@H]1CC[C@H]([C@H](O)c2ccncn2)[C@H](C(=O)OCN)C1: 0.169
CC(=O)N[C@H]1CC[C@H]([C@@H](O)c2ccncn2)[C@H](C(=O)OCN)C1: 0.126
CC(=O)N[C@H]1CC[C@H]([C@H](O)c2ccncn2)[C@@H](C(=O)OCN)C1: 0.085
CC(=O)N[C@H]1CC[C@H]([C@@H](O)c2ccncn2)[C@@H](C(=O)OCN)C1: 0.000

## C13H17NO

CC(=O)c1cccc(/C=C\CN(C)C)c1: 0.043
CC(=O)c1cccc(/C=C/CN(C)C)c1: 0.000